Deprotonation enthalpies of ON=CCl, computed (gas phase, 298.15 K, from a machine-learned potential, ±0.016 eV)

| ion formed | atom | deprotonation enthalpy (eV) |
| --- | --- | --- |
| [O-]N=CCl | O | 15.255 |